**Electron affinities of radicals, computed (gas phase, 298.15 K, machine-learned potential, ±2 kJ/mol)**

radical: anion | electron affinity (kJ/mol)
- [O]CCc1cnccn1: [O-]CCc1cnccn1 | 221